## Bond lengths and angles of CC(=O)C[C@H](C)[C@H]1C[C@H]2CCN[C@]21N[Si](C)(C)CC=O, calculated (isolated molecules, atoms numbered as in the SMILES, hydrogens last)

bond	length (Å)
C1-C2	1.501
C2=O3	1.215
C2-C4	1.514
C4-C5	1.529
C5-C6	1.526
C5-C7	1.518
C7-C8	1.545
C8-C9	1.549
C9-C10	1.517
C10-C11	1.526
C11-N12	1.459
N12-C13	1.451
C13-N14	1.457
N14-Si15	1.716
Si15-C16	1.864
Si15-C17	1.870
Si15-C18	1.898
C18-C19	1.484
C19=O20	1.212
C13-C7	1.559
C13-C9	1.560

angle	value (degrees)
C1-C2-O3	121.5
C1-C2-C4	116.7
O3-C2-C4	121.8
C2-C4-C5	116.3
C4-C5-C6	110.1
C4-C5-C7	110.9
C6-C5-C7	109.7
C5-C7-C8	120.6
C5-C7-C13	121.8
C8-C7-C13	88.8
C7-C8-C9	89.6
C8-C9-C10	116.7
C8-C9-C13	88.6
C10-C9-C13	106.2